Calculated bond strengths (isolated molecules, 298.15 K, ±0.6 kcal/mol)

**COc1cccc2cc(-c3ccccc3)[nH]c12**

bond	radicals formed	bond dissociation enthalpy (kcal/mol)
C-O	[CH3] (methyl radical) + [O]c1cccc2cc(-c3ccccc3)[nH]c12	57.8
C-O	C[O] (methoxy radical) + [c]1cccc2cc(-c3ccccc3)[nH]c12	102.8
C-C	COc1cccc2c[c][nH]c12 + [c]1ccccc1 (phenyl radical)	126.2
C-H	[CH2]Oc1cccc2cc(-c3ccccc3)[nH]c12 + [H] (hydrogen atom)	97.8
C-H	COc1[c]ccc2cc(-c3ccccc3)[nH]c12 + [H] (hydrogen atom)	113.2
C-H	COc1c[c]cc2cc(-c3ccccc3)[nH]c12 + [H] (hydrogen atom)	112.7
C-H	COc1cc[c]c2cc(-c3ccccc3)[nH]c12 + [H] (hydrogen atom)	114.0
C-H	COc1cccc2[c]c(-c3ccccc3)[nH]c12 + [H] (hydrogen atom)	119.5
C-H	COc1cccc2cc(-c3[c]cccc3)[nH]c12 + [H] (hydrogen atom)	111.7
C-H	COc1cccc2cc(-c3c[c]ccc3)[nH]c12 + [H] (hydrogen atom)	112.6
C-H	COc1cccc2cc(-c3cc[c]cc3)[nH]c12 + [H] (hydrogen atom)	113.0
N-H	COc1cccc2c1[N]C(c1ccccc1)=C2 + [H] (hydrogen atom)	89.6

**COc1cccc2cc(C#N)[nH]c12**

bond	radicals formed	bond dissociation enthalpy (kcal/mol)
C-O	[CH3] (methyl radical) + N#Cc1cc2cccc([O])c2[nH]1	59.5
C-O	C[O] (methoxy radical) + N#Cc1cc2ccc[c]c2[nH]1	103.5
C-C	COc1cccc2c[c][nH]c12 + [C]#N	140.0
C-H	[CH2]Oc1cccc2cc(C#N)[nH]c12 + [H] (hydrogen atom)	98.4
C-H	COc1[c]ccc2cc(C#N)[nH]c12 + [H] (hydrogen atom)	113.5
C-H	COc1c[c]cc2cc(C#N)[nH]c12 + [H] (hydrogen atom)	113.1
C-H	COc1cc[c]c2cc(C#N)[nH]c12 + [H] (hydrogen atom)	114.5
C-H	COc1cccc2[c]c(C#N)[nH]c12 + [H] (hydrogen atom)	121.0
N-H	COc1cccc2c1[N]C(C#N)=C2 + [H] (hydrogen atom)	94.6

**COc1cccc2cc(C(=O)O)[nH]c12**

bond	radicals formed	bond dissociation enthalpy (kcal/mol)
C-O	[CH3] (methyl radical) + [O]c1cccc2cc(C(=O)O)[nH]c12	58.9
C-O	C[O] (methoxy radical) + O=C(O)c1cc2ccc[c]c2[nH]1	103.1
C-C	COc1cccc2c[c][nH]c12 + O=[C]O	115.7
C-O	COc1cccc2cc([C]=O)[nH]c12 + [OH] (hydroxyl radical)	109.9
C-H	[CH2]Oc1cccc2cc(C(=O)O)[nH]c12 + [H] (hydrogen atom)	98.2
C-H	COc1[c]ccc2cc(C(=O)O)[nH]c12 + [H] (hydrogen atom)	113.3
C-H	COc1c[c]cc2cc(C(=O)O)[nH]c12 + [H] (hydrogen atom)	112.9
C-H	COc1cc[c]c2cc(C(=O)O)[nH]c12 + [H] (hydrogen atom)	114.3
C-H	COc1cccc2[c]c(C(=O)O)[nH]c12 + [H] (hydrogen atom)	120.7
O-H	COc1cccc2cc(C([O])=O)[nH]c12 + [H] (hydrogen atom)	111.3
N-H	COc1cccc2c1[N]C(C(=O)O)=C2 + [H] (hydrogen atom)	95.1

**COc1cccc2cc(C(C)(C)C)[nH]c12**

bond	radicals formed	bond dissociation enthalpy (kcal/mol)
C-O	[CH3] (methyl radical) + CC(C)(C)c1cc2cccc([O])c2[nH]1	57.3
C-O	C[O] (methoxy radical) + CC(C)(C)c1cc2ccc[c]c2[nH]1	102.6
C-C	COc1cccc2c[c][nH]c12 + C[C](C)C (tert-butyl radical)	107.8
C-C	COc1cccc2cc([C](C)C)[nH]c12 + [CH3] (methyl radical)	74.1
C-H	[CH2]Oc1cccc2cc(C(C)(C)C)[nH]c12 + [H] (hydrogen atom)	97.7
C-H	COc1[c]ccc2cc(C(C)(C)C)[nH]c12 + [H] (hydrogen atom)	113.2
C-H	COc1c[c]cc2cc(C(C)(C)C)[nH]c12 + [H] (hydrogen atom)	112.7
C-H	COc1cc[c]c2cc(C(C)(C)C)[nH]c12 + [H] (hydrogen atom)	113.8
C-H	COc1cccc2[c]c(C(C)(C)C)[nH]c12 + [H] (hydrogen atom)	119.4
C-H	[CH2]C(C)(C)c1cc2cccc(OC)c2[nH]1 + [H] (hydrogen atom)	102.0
N-H	COc1cccc2c1[N]C(C(C)(C)C)=C2 + [H] (hydrogen atom)	93.3

**COc1cccc2cc(C(C)=O)[nH]c12**

bond	radicals formed	bond dissociation enthalpy (kcal/mol)
C-O	[CH3] (methyl radical) + CC(=O)c1cc2cccc([O])c2[nH]1	58.9
C-O	C[O] (methoxy radical) + CC(=O)c1cc2ccc[c]c2[nH]1	103.0
C-C	COc1cccc2c[c][nH]c12 + C[C]=O (acetyl radical)	108.9
C-C	COc1cccc2cc([C]=O)[nH]c12 + [CH3] (methyl radical)	87.5
C-H	[CH2]Oc1cccc2cc(C(C)=O)[nH]c12 + [H] (hydrogen atom)	98.1
C-H	COc1[c]ccc2cc(C(C)=O)[nH]c12 + [H] (hydrogen atom)	113.3
C-H	COc1c[c]cc2cc(C(C)=O)[nH]c12 + [H] (hydrogen atom)	112.9
C-H	COc1cc[c]c2cc(C(C)=O)[nH]c12 + [H] (hydrogen atom)	114.2
C-H	COc1cccc2[c]c(C(C)=O)[nH]c12 + [H] (hydrogen atom)	119.7
C-H	[CH2]C(=O)c1cc2cccc(OC)c2[nH]1 + [H] (hydrogen atom)	96.2
N-H	COc1cccc2c1[N]C(C(C)=O)=C2 + [H] (hydrogen atom)	96.1

**COc1cccc2cc(C(C)C)[nH]c12**

bond	radicals formed	bond dissociation enthalpy (kcal/mol)
C-O	[CH3] (methyl radical) + CC(C)c1cc2cccc([O])c2[nH]1	57.4
C-O	C[O] (methoxy radical) + CC(C)c1cc2ccc[c]c2[nH]1	102.6
C-C	COc1cccc2c[c][nH]c12 + C[CH]C (isopropyl radical)	108.9
C-C	C[CH]c1cc2cccc(OC)c2[nH]1 + [CH3] (methyl radical)	74.7
C-H	[CH2]Oc1cccc2cc(C(C)C)[nH]c12 + [H] (hydrogen atom)	97.7
C-H	COc1[c]ccc2cc(C(C)C)[nH]c12 + [H] (hydrogen atom)	113.2
C-H	COc1c[c]cc2cc(C(C)C)[nH]c12 + [H] (hydrogen atom)	112.7
C-H	COc1cc[c]c2cc(C(C)C)[nH]c12 + [H] (hydrogen atom)	113.8
C-H	COc1cccc2[c]c(C(C)C)[nH]c12 + [H] (hydrogen atom)	119.5
C-H	COc1cccc2cc([C](C)C)[nH]c12 + [H] (hydrogen atom)	83.8
C-H	[CH2]C(C)c1cc2cccc(OC)c2[nH]1 + [H] (hydrogen atom)	101.7
N-H	COc1cccc2c1[N]C(C(C)C)=C2 + [H] (hydrogen atom)	93.4

**COc1cccc2cc(CN)[nH]c12**

bond	radicals formed	bond dissociation enthalpy (kcal/mol)
C-O	[CH3] (methyl radical) + NCc1cc2cccc([O])c2[nH]1	57.6
C-O	C[O] (methoxy radical) + NCc1cc2ccc[c]c2[nH]1	102.4
C-C	COc1cccc2c[c][nH]c12 + [CH2]N	104.5
C-N	[CH2]c1cc2cccc(OC)c2[nH]1 + [NH2] (amino radical)	72.0
C-H	[CH2]Oc1cccc2cc(CN)[nH]c12 + [H] (hydrogen atom)	97.7
C-H	COc1[c]ccc2cc(CN)[nH]c12 + [H] (hydrogen atom)	113.2
C-H	COc1c[c]cc2cc(CN)[nH]c12 + [H] (hydrogen atom)	112.7
C-H	COc1cc[c]c2cc(CN)[nH]c12 + [H] (hydrogen atom)	113.8
C-H	COc1cccc2[c]c(CN)[nH]c12 + [H] (hydrogen atom)	119.8
C-H	COc1cccc2cc([CH]N)[nH]c12 + [H] (hydrogen atom)	81.8
N-H	COc1cccc2cc(C[NH])[nH]c12 + [H] (hydrogen atom)	100.5
N-H	COc1cccc2c1[N]C(CN)=C2 + [H] (hydrogen atom)	94.6

**COc1cccc2cc(Cc3ccccc3)[nH]c12**

bond	radicals formed	bond dissociation enthalpy (kcal/mol)
C-O	[CH3] (methyl radical) + [O]c1cccc2cc(Cc3ccccc3)[nH]c12	57.7
C-O	C[O] (methoxy radical) + [c]1cccc2cc(Cc3ccccc3)[nH]c12	102.6
C-C	COc1cccc2c[c][nH]c12 + [CH2]c1ccccc1 (benzyl radical)	99.3
C-C	[CH2]c1cc2cccc(OC)c2[nH]1 + [c]1ccccc1 (phenyl radical)	88.7
C-H	[CH2]Oc1cccc2cc(Cc3ccccc3)[nH]c12 + [H] (hydrogen atom)	97.8
C-H	COc1[c]ccc2cc(Cc3ccccc3)[nH]c12 + [H] (hydrogen atom)	113.2
C-H	COc1c[c]cc2cc(Cc3ccccc3)[nH]c12 + [H] (hydrogen atom)	112.7
C-H	COc1cc[c]c2cc(Cc3ccccc3)[nH]c12 + [H] (hydrogen atom)	113.9
C-H	COc1cccc2[c]c(Cc3ccccc3)[nH]c12 + [H] (hydrogen atom)	119.8
C-H	COc1cccc2cc([CH]c3ccccc3)[nH]c12 + [H] (hydrogen atom)	80.7
C-H	COc1cccc2cc(Cc3[c]cccc3)[nH]c12 + [H] (hydrogen atom)	112.7
C-H	COc1cccc2cc(Cc3c[c]ccc3)[nH]c12 + [H] (hydrogen atom)	112.5
C-H	COc1cccc2cc(Cc3cc[c]cc3)[nH]c12 + [H] (hydrogen atom)	112.9
N-H	COc1cccc2c1[N]C(Cc1ccccc1)=C2 + [H] (hydrogen atom)	93.7